# Bond lengths and angles (computed, isolated molecules, atoms numbered as in the SMILES, hydrogens last)

## FC(F)(F)c1cccc2c1CCCCCC2

| bond | length (Å) |
| --- | --- |
| F1-C2 | 1.342 |
| C2-F3 | 1.343 |
| C2-F4 | 1.337 |
| C2-C5 | 1.506 |
| C5:C6 | 1.390 |
| C6:C7 | 1.387 |
| C7:C8 | 1.385 |
| C8:C9 | 1.396 |
| C9:C10 | 1.405 |
| C10-C11 | 1.507 |
| C11-C12 | 1.536 |
| C12-C13 | 1.525 |
| C13-C14 | 1.535 |
| C14-C15 | 1.526 |
| C15-C16 | 1.532 |
| C10:C5 | 1.406 |
| C16-C9 | 1.511 |
| C6-H17 | 1.079 |
| C7-H18 | 1.080 |
| C8-H19 | 1.083 |
| C11-H20 | 1.087 |
| C11-H21 | 1.089 |
| C12-H22 | 1.089 |
| C12-H23 | 1.093 |
| C13-H24 | 1.091 |
| C13-H25 | 1.093 |
| C14-H26 | 1.095 |
| C14-H27 | 1.091 |
| C15-H28 | 1.094 |
| C15-H29 | 1.092 |
| C16-H30 | 1.091 |
| C16-H31 | 1.091 |

| angle | value (degrees) |
| --- | --- |
| F1-C2-F3 | 106.6 |
| F1-C2-F4 | 106.4 |
| F1-C2-C5 | 112.9 |
| F3-C2-F4 | 106.4 |
| F3-C2-C5 | 111.9 |
| F4-C2-C5 | 112.2 |
| C2-C5-C6 | 117.5 |
| C2-C5-C10 | 120.8 |
| C6-C5-C10 | 121.6 |
| C5-C6-C7 | 119.8 |
| C6-C7-C8 | 119.3 |
| C7-C8-C9 | 121.7 |
| C8-C9-C10 | 119.5 |
| C8-C9-C16 | 117.3 |

## FC(F)(F)c1cccc2scnc12

| bond | length (Å) |
| --- | --- |
| F1-C2 | 1.335 |
| C2-F3 | 1.335 |
| C2-F4 | 1.340 |
| C2-C5 | 1.503 |
| C5:C6 | 1.381 |
| C6:C7 | 1.403 |
| C7:C8 | 1.382 |
| C8:C9 | 1.396 |
| C9:S10 | 1.726 |
| S10:C11 | 1.736 |
| C11:N12 | 1.292 |
| N12:C13 | 1.382 |
| C13:C5 | 1.404 |
| C13:C9 | 1.405 |
| C6-H14 | 1.079 |
| C7-H15 | 1.080 |
| C8-H16 | 1.080 |
| C11-H17 | 1.079 |

| angle | value (degrees) |
| --- | --- |
| F1-C2-F3 | 107.5 |
| F1-C2-F4 | 107.0 |
| F1-C2-C5 | 111.9 |
| F3-C2-F4 | 107.0 |
| F3-C2-C5 | 111.8 |
| F4-C2-C5 | 111.3 |
| C2-C5-C6 | 121.0 |
| C2-C5-C13 | 119.9 |
| C6-C5-C13 | 119.0 |
| C5-C6-C7 | 120.9 |
| C6-C7-C8 | 121.1 |
| C7-C8-C9 | 117.9 |
| C8-C9-S10 | 128.9 |
| C8-C9-C13 | 121.8 |

## FC(F)(F)c1ccccc1Oc1nncs1

| bond | length (Å) |
| --- | --- |
| F1-C2 | 1.338 |
| C2-F3 | 1.338 |
| C2-F4 | 1.336 |
| C2-C5 | 1.502 |
| C5:C6 | 1.391 |
| C6:C7 | 1.389 |
| C7:C8 | 1.390 |
| C8:C9 | 1.389 |
| C9:C10 | 1.383 |
| C10-O11 | 1.393 |
| O11-C12 | 1.341 |
| C12:N13 | 1.292 |
| N13:N14 | 1.376 |
| N14:C15 | 1.295 |
| C15:S16 | 1.727 |
| C10:C5 | 1.389 |
| S16:C12 | 1.726 |
| C6-H17 | 1.079 |
| C7-H18 | 1.080 |
| C8-H19 | 1.080 |
| C9-H20 | 1.080 |
| C15-H21 | 1.078 |

| angle | value (degrees) |
| --- | --- |
| F1-C2-F3 | 107.1 |
| F1-C2-F4 | 107.1 |
| F1-C2-C5 | 111.9 |
| F3-C2-F4 | 107.1 |
| F3-C2-C5 | 111.8 |
| F4-C2-C5 | 111.6 |
| C2-C5-C6 | 121.0 |
| C2-C5-C10 | 120.0 |
| C6-C5-C10 | 119.0 |
| C5-C6-C7 | 120.1 |
| C6-C7-C8 | 120.1 |
| C7-C8-C9 | 120.3 |
| C8-C9-C10 | 119.0 |
| C9-C10-O11 | 120.1 |

## FC(F)(F)c1cccnc1CCCC1NCCCN1

| bond | length (Å) |
| --- | --- |
| F1-C2 | 1.340 |
| C2-F3 | 1.336 |
| C2-F4 | 1.340 |
| C2-C5 | 1.503 |
| C5:C6 | 1.389 |
| C6:C7 | 1.385 |
| C7:C8 | 1.387 |
| C8:N9 | 1.333 |
| N9:C10 | 1.338 |
| C10-C11 | 1.502 |
| C11-C12 | 1.530 |
| C12-C13 | 1.521 |
| C13-C14 | 1.531 |
| C14-N15 | 1.455 |
| N15-C16 | 1.465 |
| C16-C17 | 1.525 |
| C17-C18 | 1.521 |
| C18-N19 | 1.460 |
| C10:C5 | 1.402 |
| N19-C14 | 1.468 |
| C6-H20 | 1.079 |
| C7-H21 | 1.079 |
| C8-H22 | 1.082 |
| C11-H23 | 1.087 |
| C11-H24 | 1.090 |
| C12-H25 | 1.094 |
| C12-H26 | 1.092 |
| C13-H27 | 1.092 |
| C13-H28 | 1.092 |
| C14-H29 | 1.092 |
| N15-H30 | 1.013 |
| C16-H31 | 1.090 |
| C16-H32 | 1.092 |
| C17-H33 | 1.092 |
| C17-H34 | 1.092 |
| C18-H35 | 1.100 |
| C18-H36 | 1.089 |
| N19-H37 | 1.012 |

| angle | value (degrees) |
| --- | --- |
| F1-C2-F3 | 106.8 |
| F1-C2-F4 | 106.9 |
| F1-C2-C5 | 112.1 |
| F3-C2-F4 | 106.9 |
| F3-C2-C5 | 111.8 |
| F4-C2-C5 | 112.0 |
| C2-C5-C6 | 119.3 |
| C2-C5-C10 | 121.2 |
| C6-C5-C10 | 119.5 |
| C5-C6-C7 | 118.9 |
| C6-C7-C8 | 118.0 |
| C7-C8-N9 | 123.7 |
| C8-N9-C10 | 118.8 |
| N9-C10-C11 | 114.9 |